Bond dissociation enthalpies of Oc1cc(Br)no1 (calculated, isolated molecules, 298.15 K, machine-learned potential, ±0.4 kcal/mol)

{"bond": "C-H", "radicals_formed": "Oc1[c]c(Br)no1 + [H]", "bond_dissociation_enthalpy_kcal_per_mol": 124.0}
{"bond": "C-O", "radicals_formed": "[OH] + Brc1c[c]on1", "bond_dissociation_enthalpy_kcal_per_mol": 119.1}
{"bond": "C-Br", "radicals_formed": "Oc1c[c]no1 + [Br]", "bond_dissociation_enthalpy_kcal_per_mol": 82.6}
{"bond": "O-H", "radicals_formed": "[O]c1cc(Br)no1 + [H]", "bond_dissociation_enthalpy_kcal_per_mol": 79.3}